# Calculated conformers (gas phase, atoms numbered as in the SMILES, hydrogens last, ±0.1 kcal/mol)

## N#C[C@H]1CCCC[C@H]1CN

{"conformer": "1", "shape": "C7-C8-C9-N10 -176°; C8-C9-N10-H23 77°; C2 on C3 axial; C9 on C8 equatorial", "delta_e_kcal_per_mol": 0.00}
{"conformer": "2", "shape": "C7-C8-C9-N10 -178°; C8-C9-N10-H23 50°; C2 on C3 axial; C9 on C8 equatorial", "delta_e_kcal_per_mol": 1.15}
{"conformer": "3", "shape": "C7-C8-C9-N10 -65°; C8-C9-N10-H23 170°; C2 on C3 axial; C9 on C8 equatorial", "delta_e_kcal_per_mol": 1.16}
{"conformer": "4", "shape": "C7-C8-C9-N10 52°; C8-C9-N10-H23 -60°; C2 on C3 axial; C9 on C8 equatorial", "delta_e_kcal_per_mol": 2.13}
{"conformer": "5", "shape": "C7-C8-C9-N10 46°; C8-C9-N10-H23 70°; C2 on C3 axial; C9 on C8 equatorial", "delta_e_kcal_per_mol": 2.35}

## N#C[C@H]1CCCC[C@H]1CO

{"conformer": "1", "shape": "C7-C8-C9-O10 -177°; C8-C9-O10-H23 -172°; C2 on C3 axial; C9 on C8 equatorial", "delta_e_kcal_per_mol": 0.00}
{"conformer": "2", "shape": "C7-C8-C9-O10 -178°; C8-C9-O10-H23 75°; C2 on C3 axial; C9 on C8 equatorial", "delta_e_kcal_per_mol": 1.00}
{"conformer": "3", "shape": "C7-C8-C9-O10 46°; C8-C9-O10-H23 66°; C2 on C3 axial; C9 on C8 equatorial", "delta_e_kcal_per_mol": 1.45}
{"conformer": "4", "shape": "C7-C8-C9-O10 -59°; C8-C9-O10-H23 -173°; C2 on C3 equatorial; C9 on C8 axial", "delta_e_kcal_per_mol": 2.95}
{"conformer": "5", "shape": "C7-C8-C9-O10 71°; C8-C9-O10-H23 -55°; C2 on C3 axial; C9 on C8 equatorial", "delta_e_kcal_per_mol": 3.40}

## N#C[C@H]1CCCC[C@@H]1CO

{"conformer": "1", "shape": "C7-C8-C9-O10 -63°; C8-C9-O10-H23 -171°; C2 on C3 equatorial; C9 on C8 equatorial", "delta_e_kcal_per_mol": 0.00}
{"conformer": "2", "shape": "C7-C8-C9-O10 155°; C8-C9-O10-H23 66°; C2 on C3 equatorial; C9 on C8 equatorial", "delta_e_kcal_per_mol": 0.83}
{"conformer": "3", "shape": "C7-C8-C9-O10 60°; C8-C9-O10-H23 173°; C2 on C3 equatorial; C9 on C8 equatorial", "delta_e_kcal_per_mol": 0.90}
{"conformer": "4", "shape": "C7-C8-C9-O10 -63°; C8-C9-O10-H23 78°; C2 on C3 equatorial; C9 on C8 equatorial", "delta_e_kcal_per_mol": 0.95}
{"conformer": "5", "shape": "C7-C8-C9-O10 62°; C8-C9-O10-H23 -74°; C2 on C3 equatorial; C9 on C8 equatorial", "delta_e_kcal_per_mol": 1.63}

## N#C[C@H]1CCCC[C@H]1Cc1ccccc1

{"conformer": "1", "shape": "C7-C8-C9-C10 -178°; C8-C9-C10-C11 -105°; C2 on C3 axial; C9 on C8 equatorial", "delta_e_kcal_per_mol": 0.00}
{"conformer": "2", "shape": "C7-C8-C9-C10 -64°; C8-C9-C10-C11 102°; C2 on C3 axial; C9 on C8 equatorial", "delta_e_kcal_per_mol": 1.14}
{"conformer": "3", "shape": "C7-C8-C9-C10 -64°; C8-C9-C10-C11 -73°; C2 on C3 equatorial; C9 on C8 axial", "delta_e_kcal_per_mol": 2.62}
{"conformer": "4", "shape": "C7-C8-C9-C10 67°; C8-C9-C10-C11 102°; C2 on C3 axial; C9 on C8 equatorial", "delta_e_kcal_per_mol": 4.36}
{"conformer": "5", "shape": "C7-C8-C9-C10 -152°; C8-C9-C10-C11 66°; C2 on C3 equatorial; C9 on C8 axial", "delta_e_kcal_per_mol": 5.68}

## N#C[C@H]1CCCC[C@@H]1Cc1ccccc1

{"conformer": "1", "shape": "C7-C8-C9-C10 -65°; C8-C9-C10-C11 88°; C2 on C3 equatorial; C9 on C8 equatorial", "delta_e_kcal_per_mol": 0.00}
{"conformer": "2", "shape": "C7-C8-C9-C10 64°; C8-C9-C10-C11 75°; C2 on C3 equatorial; C9 on C8 equatorial", "delta_e_kcal_per_mol": 0.33}
{"conformer": "3", "shape": "C7-C8-C9-C10 176°; C8-C9-C10-C11 -69°; C2 on C3 axial; C9 on C8 axial", "delta_e_kcal_per_mol": 1.58}

## N#C[C@H]1CCCC[C@@H]1N

{"conformer": "1", "shape": "C7-C8-N9-H20 175°; C2 on C3 equatorial; N9 on C8 equatorial", "delta_e_kcal_per_mol": 0.00}
{"conformer": "2", "shape": "C7-C8-N9-H20 171°; C2 on C3 axial; N9 on C8 axial", "delta_e_kcal_per_mol": 1.53}
{"conformer": "3", "shape": "C7-C8-N9-H20 64°", "delta_e_kcal_per_mol": 6.11}
{"conformer": "4", "shape": "C7-C8-N9-H20 177°", "delta_e_kcal_per_mol": 6.95}
{"conformer": "5", "shape": "C7-C8-N9-H20 -179°", "delta_e_kcal_per_mol": 7.27}